Isomers (calculated, gas phase, 298.15 K):

C8H18O (±0.018 eV)

isomer: relative enthalpy (eV)
COCCCCC(C)C: 0.416
C[C@@H](CCO)C(C)(C)C: 0.000

C10H10O2 (±0.01 eV)

COC(=O)[C@@H]1C=CC2=CC=C[C@H]21: 0.000
COC(=O)[C@@H]1C=CC2=CC=C[C@@H]21: 0.055

C8H10O2 (±0.02 eV)

CC#CC(=O)C(=O)C(C)C: 1.491
COc1ccc(OC)cc1: 0.502
CC(=O)OC1=C[C@@H]1C1CC1: 2.858
C[C@@H](CC=O)c1ccco1: 0.382
C=CCOC(=O)CC#CC: 1.641
C=C[C@@H]1C[C@@H]1/C=C/C(=O)O: 0.852
C#C/C=C\OCC(=C)CO: 3.002
O=C1C=CC[C@@H]([C@H]2CO2)C1: 1.080
C#CC/C=C/C(=O)COC: 2.607
C#CC(=O)C(=O)C(C)(C)C: 1.750
C=C(/C=C/C(=O)O)C1CC1: 0.726
OCOCc1ccccc1: 0.000

C12H14O2S (±0.011 eV)

COc1ccc([C@@H](C=O)/C=C\SC)cc1: 0.000
COc1ccc([C@@H](C=O)/C=C/SC)cc1: 0.044